**Geometry of O=C(Nc1ccccc1)[C@@H]1CCCc2cnccc2C1, C17H18N2O (computed, gas phase, Å, at the energy minimum)**

38
O=C(Nc1ccccc1)[C@@H]1CCCc2cnccc2C1
O 2.0511 0.0680 -0.8508
C 1.1700 0.0912 -0.0118
N 1.3566 0.4671 1.2897
C 2.5433 0.8649 1.9332
C 2.4380 1.2397 3.2749
C 3.5604 1.6422 3.9820
C 4.8035 1.6756 3.3584
C 4.9034 1.3012 2.0247
C 3.7862 0.8951 1.3007
C -0.2487 -0.3470 -0.3371
C -0.2468 -1.8803 -0.3803
C -1.6020 -2.5414 -0.6031
C -2.2575 -2.2165 -1.9485
C -2.9022 -0.8605 -1.9894
C -4.2825 -0.7459 -2.1390
N -4.9587 0.4050 -2.1603
C -4.2386 1.5195 -2.0314
C -2.8576 1.5229 -1.8799
C -2.1618 0.3186 -1.8547
C -0.6728 0.2997 -1.6645
H 0.5361 0.4621 1.8698
H 1.4713 1.2152 3.7631
H 3.4616 1.9299 5.0189
H 5.6802 1.9899 3.9056
H 5.8643 1.3231 1.5303
H 3.8669 0.6083 0.2665
H -0.9300 -0.0095 0.4508
H 0.1737 -2.2526 0.5576
H 0.4425 -2.1838 -1.1725
H -1.4550 -3.6211 -0.5408
H -2.2890 -2.2715 0.2031
H -1.5061 -2.2987 -2.7397
H -3.0210 -2.9646 -2.1642
H -4.8785 -1.6455 -2.2481
H -4.7899 2.4510 -2.0490
H -2.3273 2.4613 -1.7840
H -0.1830 -0.2362 -2.4801
H -0.3001 1.3235 -1.7002

Rotational constants (GHz): 0.909, 0.140, 0.133